## Computed bond lengths and angles (isolated molecules, atoms numbered as in the SMILES, hydrogens last)

### CC(=O)COc1ccc2ccccc2c1N(C)C

bond: length (Å)
C1-C2: 1.502
C2=O3: 1.210
C2-C4: 1.525
C4-O5: 1.412
O5-C6: 1.370
C6:C7: 1.413
C7:C8: 1.372
C8:C9: 1.411
C9:C10: 1.418
C10:C11: 1.369
C11:C12: 1.414
C12:C13: 1.371
C13:C14: 1.420
C14:C15: 1.423
C15-N16: 1.426
N16-C17: 1.455
N16-C18: 1.454
C15:C6: 1.386
C14:C9: 1.420
C1-H19: 1.091
C1-H20: 1.085
C1-H21: 1.090
C4-H22: 1.090
C4-H23: 1.091
C7-H24: 1.080
C8-H25: 1.082
C10-H26: 1.082
C11-H27: 1.081
C12-H28: 1.081
C13-H29: 1.079
C17-H30: 1.089
C17-H31: 1.090
C17-H32: 1.095
C18-H33: 1.090
C18-H34: 1.096
C18-H35: 1.089

angle: value (degrees)
C1-C2-O3: 123.4
C1-C2-C4: 117.4
O3-C2-C4: 119.1
C2-C4-O5: 114.2
C4-O5-C6: 117.7
O5-C6-C7: 122.5
O5-C6-C15: 116.3
C7-C6-C15: 121.1
C6-C7-C8: 119.9
C7-C8-C9: 121.1
C8-C9-C10: 121.6
C8-C9-C14: 118.9
C10-C9-C14: 119.5
C9-C10-C11: 120.7

### C#CCc1cc(C(C)=O)on1

bond: length (Å)
C1#C2: 1.204
C2-C3: 1.462
C3-C4: 1.498
C4:C5: 1.418
C5:C6: 1.356
C6-C7: 1.482
C7-C8: 1.500
C7=O9: 1.212
C6:O10: 1.348
O10:N11: 1.386
N11:C4: 1.311
C1-H12: 1.062
C3-H13: 1.089
C3-H14: 1.091
C5-H15: 1.074
C8-H16: 1.090
C8-H17: 1.085
C8-H18: 1.089

angle: value (degrees)
C1-C2-C3: 178.8
C2-C3-C4: 112.2
C3-C4-C5: 128.8
C3-C4-N11: 119.4
C5-C4-N11: 111.7
C4-C5-C6: 103.4
C5-C6-C7: 131.6
C5-C6-O10: 110.3
C7-C6-O10: 118.1
C6-C7-C8: 117.3
C6-C7-O9: 119.0
C8-C7-O9: 123.7
C6-O10-N11: 108.6
O10-N11-C4: 106.0

### FC(F)(F)[C@@H]1CCc2snnc2[C@@H]1Cl

bond: length (Å)
F1-C2: 1.332
C2-F3: 1.343
C2-F4: 1.337
C2-C5: 1.515
C5-C6: 1.527
C6-C7: 1.530
C7-C8: 1.497
C8:S9: 1.691
S9:N10: 1.695
N10:N11: 1.281
N11:C12: 1.365
C12-C13: 1.489
C13-Cl14: 1.798
C13-C5: 1.529
C12:C8: 1.370
C5-H15: 1.095
C6-H16: 1.089
C6-H17: 1.090
C7-H18: 1.089
C7-H19: 1.092
C13-H20: 1.086

angle: value (degrees)
F1-C2-F3: 106.8
F1-C2-F4: 107.8
F1-C2-C5: 113.6
F3-C2-F4: 107.2
F3-C2-C5: 109.6
F4-C2-C5: 111.6
C2-C5-C6: 111.7
C2-C5-C13: 114.1
C6-C5-C13: 111.5
C5-C6-C7: 110.4
C6-C7-C8: 110.0
C7-C8-S9: 128.3
C7-C8-C12: 124.6
S9-C8-C12: 107.0

### CC[C@@H](N)C(=O)OCC#N

bond: length (Å)
C1-C2: 1.523
C2-C3: 1.533
C3-N4: 1.448
C3-C5: 1.519
C5=O6: 1.200
C5-O7: 1.360
O7-C8: 1.423
C8-C9: 1.469
C9#N10: 1.155
C1-H11: 1.088
C1-H12: 1.091
C1-H13: 1.089
C2-H14: 1.089
C2-H15: 1.090
C3-H16: 1.091
N4-H17: 1.012
N4-H18: 1.012
C8-H19: 1.085
C8-H20: 1.087

angle: value (degrees)
C1-C2-C3: 113.4
C2-C3-N4: 111.0
C2-C3-C5: 109.3
N4-C3-C5: 112.8
C3-C5-O6: 126.2
C3-C5-O7: 111.2
O6-C5-O7: 122.6
C5-O7-C8: 114.3
O7-C8-C9: 110.9
C8-C9-N10: 178.8

### CC(C)[C@@H]1C(=O)OC[C@@H]1CC(=O)O

bond: length (Å)
C1-C2: 1.526
C2-C3: 1.526
C2-C4: 1.526
C4-C5: 1.524
C5=O6: 1.196
C5-O7: 1.357
O7-C8: 1.440
C8-C9: 1.525
C9-C10: 1.523
C10-C11: 1.504
C11=O12: 1.204
C11-O13: 1.346
C9-C4: 1.534
C1-H14: 1.092
C1-H15: 1.090
C1-H16: 1.089
C2-H17: 1.094
C3-H18: 1.086
C3-H19: 1.090
C3-H20: 1.092
C4-H21: 1.098
C8-H22: 1.085
C8-H23: 1.090
C9-H24: 1.087
C10-H25: 1.093
C10-H26: 1.090
O13-H27: 0.965

angle: value (degrees)
C1-C2-C3: 109.5
C1-C2-C4: 110.2
C3-C2-C4: 111.2
C2-C4-C5: 115.8
C2-C4-C9: 118.6
C5-C4-C9: 101.1
C4-C5-O6: 129.4
C4-C5-O7: 108.8
O6-C5-O7: 121.8
C5-O7-C8: 109.8
O7-C8-C9: 104.8
C8-C9-C10: 110.7
C8-C9-C4: 99.8
C10-C9-C4: 112.6

### CC(C)[C@@H]1C(=O)OC[C@H]1CC(=O)O

bond: length (Å)
C1-C2: 1.524
C2-C3: 1.525
C2-C4: 1.532
C4-C5: 1.521
C5=O6: 1.197
C5-O7: 1.351
O7-C8: 1.434
C8-C9: 1.532
C9-C10: 1.518
C10-C11: 1.504
C11=O12: 1.203
C11-O13: 1.347
C9-C4: 1.530
C1-H14: 1.089
C1-H15: 1.091
C1-H16: 1.091
C2-H17: 1.092
C3-H18: 1.089
C3-H19: 1.089
C3-H20: 1.091
C4-H21: 1.097
C8-H22: 1.083
C8-H23: 1.093
C9-H24: 1.090
C10-H25: 1.090
C10-H26: 1.093
O13-H27: 0.965

angle: value (degrees)
C1-C2-C3: 110.6
C1-C2-C4: 111.9
C3-C2-C4: 112.6
C2-C4-C5: 110.8
C2-C4-C9: 118.6
C5-C4-C9: 103.5
C4-C5-O6: 127.3
C4-C5-O7: 110.3
O6-C5-O7: 122.4
C5-O7-C8: 110.6
O7-C8-C9: 106.5
C8-C9-C10: 112.5
C8-C9-C4: 102.4
C10-C9-C4: 114.1